**Calculated reaction enthalpies from bond strengths (gas phase, 298.15 K, bond dissociation enthalpies in kcal/mol, ±0.4 kcal/mol)**

O=[N+]([O-])C(O)Cl + [H][H] -> O + O=[N+]([O-])CCl; broken O-C in O=[N+]([O-])C(O)Cl 95.7, H-H in [H][H] 104.1; formed O-H in O 118.6, C-H in O=[N+]([O-])CCl 93.6; ΔH 199.8 - 212.2 = -12.4 kcal/mol

OC(Cl)C(F)(F)F + OO -> OOC(Cl)C(F)(F)F + O; broken O-H in OC(Cl)C(F)(F)F 110.1, O-O in OO 50.1; formed O-O in OOC(Cl)C(F)(F)F 45.1, H-O in O 118.6; ΔH 160.2 - 163.7 = -3.5 kcal/mol